Conformers, computed (isolated molecules, atoms numbered as in the SMILES, hydrogens last, ±0.4 kJ/mol):

O=C(Oc1ccnnn1)n1cc2c(n1)CCCCC2:

| conformer | shape | energy above the lowest (kJ/mol) |
| --- | --- | --- |
| 1 | O1-C2-O3-C4 -124°; C2-O3-C4-C5 -161°; O1-C2-N10-C11 11° | 0.0 |
| 2 | O1-C2-O3-C4 -124°; C2-O3-C4-C5 -161°; O1-C2-N10-C11 10° | 0.8 |
| 3 | O1-C2-O3-C4 4°; C2-O3-C4-C5 34°; O1-C2-N10-C11 179° | 3.9 |
| 4 | O1-C2-O3-C4 12°; C2-O3-C4-C5 -117°; O1-C2-N10-C11 1° | 4.1 |

O=C(Oc1ccno1)[C@H]1CS[C@H]2COCC[C@H]2C1:

| conformer | shape | energy above the lowest (kJ/mol) |
| --- | --- | --- |
| 1 | O1-C2-O3-C4 -1°; C2-O3-C4-C5 1°; O1-C2-C9-C10 -15°; C2 on C9 equatorial; C13 on C12 axial; C16 on C17 equatorial; S11 on C12 equatorial; C18 on C17 axial | 0.0 |
| 2 | O1-C2-O3-C4 -6°; C2-O3-C4-C5 103°; O1-C2-C9-C10 -17°; C2 on C9 equatorial; C13 on C12 axial; C16 on C17 equatorial; S11 on C12 equatorial; C18 on C17 axial | 5.2 |
| 3 | O1-C2-O3-C4 -4°; C2-O3-C4-C5 104°; O1-C2-C9-C10 123°; C2 on C9 equatorial; C13 on C12 axial; C16 on C17 equatorial; S11 on C12 equatorial; C18 on C17 axial | 9.5 |
| 4 | O1-C2-O3-C4 2°; C2-O3-C4-C5 -1°; O1-C2-C9-C10 -124° | 19.2 |
| 5 | O1-C2-O3-C4 172°; C2-O3-C4-C5 115°; O1-C2-C9-C10 -77°; C2 on C9 equatorial; C13 on C12 axial; C16 on C17 equatorial; S11 on C12 equatorial; C18 on C17 axial | 19.3 |